Computed enthalpies of homolysis (gas phase, 298.15 K, some bonds left out, ±2 kJ/mol)

**CCCN=CCCO**

bond: radicals formed | enthalpy of homolysis (kJ/mol)
O-H: CCCN=CCC[O] + [H] | 454.6
C-H: [CH2]CCN=CCCO + [H] | 426.4
C-H: C[CH]CN=CCCO + [H] | 418.0
C-O: [CH2]CC=NCCC + [OH] | 409.3
C-H: CCCN=[C]CCO + [H] | 407.0
C-H: CCCN=CC[CH]O + [H] | 395.3
C-C: [CH]=NCCC + [CH2]CO | 391.3
C-C: [CH3] + [CH2]CN=CCCO | 379.3
C-H: CCCN=C[CH]CO + [H] | 373.6
C-H: CC[CH]N=CCCO + [H] | 364.8
C-C: [CH2]C=NCCC + [CH2]O | 329.9
C-C: [CH2]C + [CH2]N=CCCO | 329.1
C-N: [CH2]CC + [N]=CCCO | 324.0

**[N-]=[N+]=CC(=O)CC(=O)O**

O-H: [N-]=[N+]=CC(=O)CC([O])=O + [H] | 462.0
C-O: [N-]=[N+]=CC(=O)C[C]=O + [OH] | 458.4
C-H: [N-]=[N+]=[C]C(=O)CC(=O)O + [H] | 440.7
C-H: [N-]=[N+]=CC(=O)[CH]C(=O)O + [H] | 385.1
C-C: [CH]=[N+]=[N-] + O=[C]CC(=O)O | 378.0
C-C: [CH2]C(=O)C=[N+]=[N-] + O=[C]O | 359.2
C-C: [N-]=[N+]=C[C]=O + [CH2]C(=O)O | 326.5

**CC(=N)OCS(C)(=O)=O**

C-H: [CH2]S(=O)(=O)COC(C)=N + [H] | 437.1
N-H: CC(=[N])OCS(C)(=O)=O + [H] | 417.7
C-O: C[C]=N + CS(=O)(=O)C[O] | 412.0
C-H: CC(=N)O[CH]S(C)(=O)=O + [H] | 411.0
C-C: [CH3] + CS(=O)(=O)CO[C]=N | 408.1
C-H: [CH2]C(=N)OCS(C)(=O)=O + [H] | 405.2
C-O: CC(=N)[O] + [CH2]S(C)(=O)=O | 330.5
C-S: CC(=N)OC[S](=O)=O + [CH3] | 293.8
C-S: [CH2]OC(C)=N + C[S](=O)=O | 282.3

**CNC(=O)OCC(C)=O**

N-H: C[N]C(=O)OCC(C)=O + [H] | 448.5
C-N: C[NH] + CC(=O)CO[C]=O | 432.5
C-O: CN[C]=O + CC(=O)C[O] | 412.8
C-H: [CH2]C(=O)COC(=O)NC + [H] | 405.1
C-N: [CH3] + CC(=O)COC([NH])=O | 398.9
C-H: [CH2]NC(=O)OCC(C)=O + [H] | 395.1
C-C: CNC(=O)OC[C]=O + [CH3] | 357.3
C-O: CNC([O])=O + [CH2]C(C)=O | 343.8
C-C: [CH2]OC(=O)NC + C[C]=O | 341.7

**C=CC1C(F)N1C=NO**

C-F: C=CC1[CH]N1C=NO + [F] | 497.7
C-H: [CH]=CC1C(F)N1C=NO + [H] | 471.8
C-H: C=[C]C1C(F)N1C=NO + [H] | 458.4
C-H: C=CC1[C](F)N1C=NO + [H] | 452.4
C-H: C=CC1C(F)N1[C]=NO + [H] | 451.8
C-C: [CH]=C + ON=CN1[CH]C1F | 450.8
C-H: C=C[C]1C(F)N1C=NO + [H] | 399.6
C-N: C=CC1[N]C1F + [CH]=NO | 391.7
O-H: C=CC1C(F)N1C=N[O] + [H] | 363.8
N-O: C=CC1C(F)N1C=[N] + [OH] | 268.7

**C=NC(=O)CC(N)=O**

N-H: C=NC(=O)CC([NH])=O + [H] | 478.5
C-N: C=NC(=O)C[C]=O + [NH2] | 422.2
C-H: [CH]=NC(=O)CC(N)=O + [H] | 412.3
C-H: C=NC(=O)[CH]C(N)=O + [H] | 383.9
C-C: [CH2]C(=O)N=C + N[C]=O | 345.4
C-N: C=[N] + NC(=O)C[C]=O | 313.9
C-C: C=N[C]=O + [CH2]C(N)=O | 282.5

**C=CC(F)OC=N**

C-H: [CH]=CC(F)OC=N + [H] | 467.8
C-H: C=[C]C(F)OC=N + [H] | 467.2
C-C: [CH]=C + N=CO[CH]F | 431.7
C-H: C=CC(F)O[C]=N + [H] | 426.1
C-F: C=C[CH]OC=N + [F] | 423.0
N-H: C=CC(F)OC=[N] + [H] | 415.5
C-O: C=CC([O])F + [CH]=N | 395.9
C-H: C=C[C](F)OC=N + [H] | 378.2
C-O: C=C[CH]F + N=C[O] | 298.0

**O=Cc1cnccc1F**

C-F: O=Cc1[c]ccnc1 + [F] | 523.3
C-H: O=Cc1cnc[c]c1F + [H] | 485.4
C-H: O=Cc1[c]nccc1F + [H] | 456.7
C-H: O=Cc1cn[c]cc1F + [H] | 452.5
C-C: [CH]=O + Fc1[c]cncc1 | 413.2
C-H: O=[C]c1cnccc1F + [H] | 382.2